## Bonds broken and formed, computed (gas phase, 298.15 K, bond dissociation enthalpies in kJ/mol, ±2 kJ/mol)

CC(=O)OC(C)B(O)O + hydrogen bromide (Br) -> bromomethane (CBr) + CC(=O)OCB(O)O; broken C-C in CC(=O)OC(C)B(O)O 344, Br-H in hydrogen bromide (Br) 365; formed C-Br in bromomethane (CBr) 294, C-H in CC(=O)OCB(O)O 383; ΔH 709 - 677 = 32 kJ/mol

CC(=O)OC(C)Br + water (O) -> acetic acid (CC(=O)O) + CC(O)Br; broken C-O in CC(=O)OC(C)Br 407, O-H in water (O) 496; formed C-O in acetic acid (CC(=O)O) 457, O-H in CC(O)Br 444; ΔH 903 - 901 = 2 kJ/mol